Reaction thermochemistry, calculated (isolated molecules, 298.15 K, from a machine-learned potential, ±3 kJ/mol)

| reaction | type | ΔH (kJ/mol) |
| --- | --- | --- |
| COC(CC(C)(C)C)OC + chlorine, ClCl ⇌ COC(CC(C)(C)C)OCCl + hydrogen chloride, Cl | chlorination of a saturated carbon | -133 |
| COC(CC(C)(C)C)OC + methane, C ⇌ isobutane, CC(C)C + CCC(OC)OC | exchange of groups with methane | 13 |
| COC(CC(C)=O)OC + methylamine, CN ⇌ CN=C(C)CC(OC)OC + water, O | imine formation with methylamine | -3 |
| COC(CC(C)=O)OC + hydrogen cyanide, C#N ⇌ COC(CC(C)(O)C#N)OC | addition of hydrogen cyanide to the carbonyl group | -57 |